Calculated conformers (gas phase, atoms numbered as in the SMILES, hydrogens last, ±0.1 kcal/mol)

COC(=O)CC(=O)SCCl:

conformer: shape, relative energy (kcal/mol)
- 1: C1-O2-C3-O4 -3°; O2-C3-C5-C6 -91°; C3-C5-C6-O7 15°; C5-C6-S8-C9 -175°; C6-S8-C9-Cl10 87°, 0.00
- 2: C1-O2-C3-O4 0°; O2-C3-C5-C6 177°; C3-C5-C6-O7 -89°; C5-C6-S8-C9 -178°; C6-S8-C9-Cl10 -91°, 0.24
- 3: C1-O2-C3-O4 0°; O2-C3-C5-C6 175°; C3-C5-C6-O7 -87°; C5-C6-S8-C9 -176°; C6-S8-C9-Cl10 87°, 0.72
- 4: C1-O2-C3-O4 -3°; O2-C3-C5-C6 -70°; C3-C5-C6-O7 -23°; C5-C6-S8-C9 177°; C6-S8-C9-Cl10 -178°, 1.49
- 5: C1-O2-C3-O4 0°; O2-C3-C5-C6 -33°; C3-C5-C6-O7 103°; C5-C6-S8-C9 176°; C6-S8-C9-Cl10 -177°, 1.84

COC(=O)CC(=O)SCc1ccc(N)cc1:

- 1: C1-O2-C3-O4 -2°; O2-C3-C5-C6 -33°; C3-C5-C6-O7 -74°; C5-C6-S8-C9 -161°; C6-S8-C9-C10 75°, 0.00
- 2: C1-O2-C3-O4 -4°; O2-C3-C5-C6 -87°; C3-C5-C6-O7 7°; C5-C6-S8-C9 -179°; C6-S8-C9-C10 -178°, 0.93
- 3: C1-O2-C3-O4 -4°; O2-C3-C5-C6 -79°; C3-C5-C6-O7 -9°; C5-C6-S8-C9 178°; C6-S8-C9-C10 -178°, 0.93
- 4: C1-O2-C3-O4 -2°; O2-C3-C5-C6 -59°; C3-C5-C6-O7 -43°; C5-C6-S8-C9 178°; C6-S8-C9-C10 172°, 1.01
- 5: C1-O2-C3-O4 0°; O2-C3-C5-C6 175°; C3-C5-C6-O7 -85°; C5-C6-S8-C9 -174°; C6-S8-C9-C10 168°, 1.28

COC(=O)CSC(=O)COC(C)=O:

- 1: C1-O2-C3-O4 -2°; O2-C3-C5-S6 -162°; C3-C5-S6-C7 67°; C5-S6-C7-O8 -1°; S6-C7-C9-O10 -13°, 0.00
- 2: C1-O2-C3-O4 1°; O2-C3-C5-S6 168°; C3-C5-S6-C7 -68°; C5-S6-C7-O8 -5°; S6-C7-C9-O10 165°, 0.45
- 3: C1-O2-C3-O4 -1°; O2-C3-C5-S6 -167°; C3-C5-S6-C7 67°; C5-S6-C7-O8 6°; S6-C7-C9-O10 -164°, 0.82
- 4: C1-O2-C3-O4 -1°; O2-C3-C5-S6 -78°; C3-C5-S6-C7 176°; C5-S6-C7-O8 0°; S6-C7-C9-O10 -170°, 2.70
- 5: C1-O2-C3-O4 0°; O2-C3-C5-S6 -180°; C3-C5-S6-C7 180°; C5-S6-C7-O8 0°; S6-C7-C9-O10 -180°, 4.15

COC(=O)CSC(=O)COC(F)(F)F:

- 1: C1-O2-C3-O4 -2°; O2-C3-C5-S6 -21°; C3-C5-S6-C7 -63°; C5-S6-C7-O8 0°; S6-C7-C9-O10 -7°, 0.00
- 2: C1-O2-C3-O4 -1°; O2-C3-C5-S6 -165°; C3-C5-S6-C7 66°; C5-S6-C7-O8 6°; S6-C7-C9-O10 -164°, 0.54
- 3: C1-O2-C3-O4 2°; O2-C3-C5-S6 177°; C3-C5-S6-C7 -69°; C5-S6-C7-O8 -8°; S6-C7-C9-O10 164°, 0.57
- 4: C1-O2-C3-O4 1°; O2-C3-C5-S6 174°; C3-C5-S6-C7 -68°; C5-S6-C7-O8 -9°; S6-C7-C9-O10 157°, 0.99
- 5: C1-O2-C3-O4 0°; O2-C3-C5-S6 -175°; C3-C5-S6-C7 179°; C5-S6-C7-O8 -2°; S6-C7-C9-O10 170°, 1.98

COC(=O)CSC(=O)Cc1ccc(Cl)cc1:

- 1: C1-O2-C3-O4 -5°; O2-C3-C5-S6 -21°; C3-C5-S6-C7 -58°; C5-S6-C7-O8 -9°; S6-C7-C9-C10 -94°, 0.00
- 2: C1-O2-C3-O4 0°; O2-C3-C5-S6 -177°; C3-C5-S6-C7 179°; C5-S6-C7-O8 3°; S6-C7-C9-C10 97°, 1.25
- 3: C1-O2-C3-O4 -1°; O2-C3-C5-S6 176°; C3-C5-S6-C7 175°; C5-S6-C7-O8 -3°; S6-C7-C9-C10 -104°, 1.28
- 4: C1-O2-C3-O4 1°; O2-C3-C5-S6 -177°; C3-C5-S6-C7 -175°; C5-S6-C7-O8 -2°; S6-C7-C9-C10 -94°, 1.29
- 5: C1-O2-C3-O4 0°; O2-C3-C5-S6 -175°; C3-C5-S6-C7 -151°; C5-S6-C7-O8 5°; S6-C7-C9-C10 98°, 1.42

COCC(=O)SCC(C)C:

- 1: C1-O2-C3-C4 83°; O2-C3-C4-O5 -165°; C3-C4-S6-C7 177°; C4-S6-C7-C8 -83°; S6-C7-C8-C9 -65°, 0.00
- 2: C1-O2-C3-C4 73°; O2-C3-C4-O5 2°; C3-C4-S6-C7 -179°; C4-S6-C7-C8 -83°; S6-C7-C8-C9 -66°, 1.28
- 3: C1-O2-C3-C4 -74°; O2-C3-C4-O5 -3°; C3-C4-S6-C7 177°; C4-S6-C7-C8 -99°; S6-C7-C8-C9 -172°, 1.52
- 4: C1-O2-C3-C4 -71°; O2-C3-C4-O5 -10°; C3-C4-S6-C7 175°; C4-S6-C7-C8 -99°; S6-C7-C8-C9 63°, 1.58
- 5: C1-O2-C3-C4 -71°; O2-C3-C4-O5 -10°; C3-C4-S6-C7 177°; C4-S6-C7-C8 100°; S6-C7-C8-C9 63°, 1.59